**Bond dissociation enthalpy by substituent, computed (isolated molecules, 298.15 K, from a machine-learned potential, ±0.6 kcal/mol)**

substituent: molecule | product | bond dissociation enthalpy (kcal/mol)
dihydroxyboryl: CSCc1cccc(B(O)O)c1 | CSCc1[c]c(B(O)O)ccc1 + [H] | 110.5
acetyl: CSCc1cccc(C(C)=O)c1 | CSCc1[c]c(C(C)=O)ccc1 + [H] | 112.2
vinyl: C=Cc1cccc(CSC)c1 | C=Cc1[c]c(CSC)ccc1 + [H] | 112.2
4-aminophenyl: CSCc1cccc(-c2ccc(N)cc2)c1 | CSCc1[c]c(-c2ccc(N)cc2)ccc1 + [H] | 112.5
H: CSCc1ccccc1 | CSCc1[c]cccc1 + [H] | 113.2
hydroxy: CSCc1cccc(O)c1 | CSCc1[c]c(O)ccc1 + [H] | 113.8
dimethoxyphosphoryloxy: COP(=O)(OC)Oc1cccc(CSC)c1 | COP(=O)(OC)Oc1[c]c(CSC)ccc1 + [H] | 113.9
nitroamino: CSCc1cccc(N[N+](=O)[O-])c1 | CSCc1[c]c(N[N+](=O)[O-])ccc1 + [H] | 114.2